Bonds broken and formed (computed, isolated molecules, 298.15 K, bond dissociation enthalpies in kJ/mol, ±2 kJ/mol)

N#Cn1nncc1Cl + water, O -> N#CO + Clc1cnn[nH]1
Broken: C-N in N#Cn1nncc1Cl 425.0, O-H in water, O 496.4
Formed: C-O in N#CO 491.9, N-H in Clc1cnn[nH]1 428.3
ΔH = 921.4 - 920.2 = 1.2 kJ/mol